Proton affinities of CC(=NO)C(F)(F)F, computed (gas phase, 298.15 K, from a machine-learned potential, ±1.9 kJ/mol):

{"ion_formed": "CC(=N[OH2+])C(F)(F)F", "atom": "O", "proton_affinity_kj_per_mol": 700.1}